Tautomeric equilibria, calculated (gas phase, 298.15 K, ±0.014 to 0.03 eV)

tautomer A: tautomer B | ΔH (A to B) (eV) | ΔG (A to B) (eV) | B at equilibrium (%)
C#CCC(=O)CC(F)(F)F: C#CC=C(O)CC(F)(F)F | 0.081 | 0.088 | 3
C#CCC(=O)CC(F)(F)F: C#CCC(O)=CC(F)(F)F | 0.317 | 0.329 | <1
FC(F)(F)c1cnc[nH]1: FC(F)(F)c1c[nH]cn1 | -0.077 | -0.072 | 94
C=CC1CCN(Br)C(=O)C1: C=CC1C=C(O)N(Br)CC1 | 0.857 | 0.851 | <1
COCOC(=O)NCO: COCOC(O)=NCO | 0.815 | 0.841 | <1
N=C(S)CC1CO1: NC(=S)CC1CO1 | -0.414 | -0.401 | >99
N=C(S)CC1CO1: NC(S)=CC1CO1 | 0.193 | 0.192 | <1
CSc1c(O)ccc2onc(S(N)(=O)=O)c12: CSC1C(=O)C=Cc2onc(S(N)(=O)=O)c21 | 0.670 | 0.651 | <1